**Calculated electron affinities of radicals (isolated molecules, 298.15 K, ±0.5 kcal/mol)**

{"radical": "[O]Cc1cccc(CCl)c1", "anion": "[O-]Cc1cccc(CCl)c1", "electron_affinity_kcal_per_mol": 53.6}
{"radical": "[O]c1cccc(Cc2ccccc2)c1", "anion": "[O-]c1cccc(Cc2ccccc2)c1", "electron_affinity_kcal_per_mol": 54.5}
{"radical": "[S]c1cccc(Cc2ccccc2)c1", "anion": "[S-]c1cccc(Cc2ccccc2)c1", "electron_affinity_kcal_per_mol": 56.2}
{"radical": "[O]c1cccc(CCl)c1", "anion": "[O-]c1cccc(CCl)c1", "electron_affinity_kcal_per_mol": 58.1}
{"radical": "[O]c1cccc(Cl)c1", "anion": "[O-]c1cccc(Cl)c1", "electron_affinity_kcal_per_mol": 60.7}
{"radical": "[O]c1cccc(C(F)(F)F)c1", "anion": "[O-]c1cccc(C(F)(F)F)c1", "electron_affinity_kcal_per_mol": 63.8}